# Calculated bond strengths (isolated molecules, 298.15 K, machine-learned potential, ±0.4 kcal/mol)

## CSC1C=C(C2CC2)C1

{"bond": "C-C", "radicals_formed": "CSC1C=[C]C1 + [CH]1CC1", "bond_dissociation_enthalpy_kcal_per_mol": 113.9}
{"bond": "C-H", "radicals_formed": "CSC1[C]=C(C2CC2)C1 + hydrogen atom, [H]", "bond_dissociation_enthalpy_kcal_per_mol": 112.0}
{"bond": "C-H", "radicals_formed": "CSC1C=C(C2[CH]C2)C1 + hydrogen atom, [H]", "bond_dissociation_enthalpy_kcal_per_mol": 108.8}
{"bond": "C-H", "radicals_formed": "CSC1C=C([C]2CC2)C1 + hydrogen atom, [H]", "bond_dissociation_enthalpy_kcal_per_mol": 95.2}
{"bond": "C-H", "radicals_formed": "[CH2]SC1C=C(C2CC2)C1 + hydrogen atom, [H]", "bond_dissociation_enthalpy_kcal_per_mol": 93.1}
{"bond": "C-H", "radicals_formed": "CSC1[CH]C(C2CC2)=C1 + hydrogen atom, [H]", "bond_dissociation_enthalpy_kcal_per_mol": 90.4}
{"bond": "C-H", "radicals_formed": "CS[C]1C=C(C2CC2)C1 + hydrogen atom, [H]", "bond_dissociation_enthalpy_kcal_per_mol": 86.4}
{"bond": "C-S", "radicals_formed": "methyl radical, [CH3] + [S]C1C=C(C2CC2)C1", "bond_dissociation_enthalpy_kcal_per_mol": 73.6}
{"bond": "C-S", "radicals_formed": "C[S] + [CH]1C=C(C2CC2)C1", "bond_dissociation_enthalpy_kcal_per_mol": 64.3}

## CSC1C=CC1

{"bond": "C-H", "radicals_formed": "CSC1[C]=CC1 + hydrogen atom, [H]", "bond_dissociation_enthalpy_kcal_per_mol": 112.1}
{"bond": "C-H", "radicals_formed": "CSC1C=[C]C1 + hydrogen atom, [H]", "bond_dissociation_enthalpy_kcal_per_mol": 111.8}
{"bond": "C-H", "radicals_formed": "[CH2]SC1C=CC1 + hydrogen atom, [H]", "bond_dissociation_enthalpy_kcal_per_mol": 93.2}
{"bond": "C-H", "radicals_formed": "CSC1[CH]C=C1 + hydrogen atom, [H]", "bond_dissociation_enthalpy_kcal_per_mol": 90.5}
{"bond": "C-H", "radicals_formed": "CS[C]1C=CC1 + hydrogen atom, [H]", "bond_dissociation_enthalpy_kcal_per_mol": 85.6}
{"bond": "C-S", "radicals_formed": "methyl radical, [CH3] + [S]C1C=CC1", "bond_dissociation_enthalpy_kcal_per_mol": 73.9}
{"bond": "C-S", "radicals_formed": "C[S] + [CH]1C=CC1", "bond_dissociation_enthalpy_kcal_per_mol": 64.9}